**Computed conformers (isolated molecules, atoms numbered as in the SMILES, hydrogens last, machine-learned potential, ±0.1 kcal/mol)**

CCOc1cnnc(S(C)(=O)=O)c1:

conformer,shape,relative energy (kcal/mol)
1,C1-C2-O3-C4 -179°; C2-O3-C4-C5 180°; N7-C8-S9-C10 -37°,0.00
2,C1-C2-O3-C4 -180°; C2-O3-C4-C5 180°; N7-C8-S9-C10 12°,0.18
3,C1-C2-O3-C4 -80°; C2-O3-C4-C5 179°; N7-C8-S9-C10 -35°,0.87
4,C1-C2-O3-C4 179°; C2-O3-C4-C5 1°; N7-C8-S9-C10 40°,1.42

C[S@@](=O)C/C(Br)=N/O:

conformer,shape,relative energy (kcal/mol)
1,C1-S2-C4-C5 62°; S2-C4-C5-Br6 67°; C5-N7-O8-H14 179°,0.00
2,C1-S2-C4-C5 63°; S2-C4-C5-Br6 -105°; C5-N7-O8-H14 -179°,0.84
3,C1-S2-C4-C5 -178°; S2-C4-C5-Br6 -69°; C5-N7-O8-H14 178°,0.93
4,C1-S2-C4-C5 -59°; S2-C4-C5-Br6 -82°; C5-N7-O8-H14 -178°,1.29
5,C1-S2-C4-C5 -56°; S2-C4-C5-Br6 98°; C5-N7-O8-H14 -179°,1.67

C[S@@](=O)C/C(Br)=N\O:

conformer,shape,relative energy (kcal/mol)
1,C1-S2-C4-C5 69°; S2-C4-C5-Br6 73°; C5-N7-O8-H14 -177°,0.00
2,C1-S2-C4-C5 -53°; S2-C4-C5-Br6 -80°; C5-N7-O8-H14 177°,0.66
3,C1-S2-C4-C5 -175°; S2-C4-C5-Br6 -67°; C5-N7-O8-H14 -177°,1.64
4,C1-S2-C4-C5 175°; S2-C4-C5-Br6 96°; C5-N7-O8-H14 -179°,1.65

O/N=C/n1nnnc1OCS:

conformer,shape,relative energy (kcal/mol)
1,H12-O1-N2-C3 179°; N2-C3-N4-N5 -179°; N7-C8-O9-C10 -4°; C8-O9-C10-S11 -75°; O9-C10-S11-H16 81°,0.00
2,H12-O1-N2-C3 180°; N2-C3-N4-N5 4°; N7-C8-O9-C10 6°; C8-O9-C10-S11 74°; O9-C10-S11-H16 -81°,1.00
3,H12-O1-N2-C3 -180°; N2-C3-N4-N5 179°; N7-C8-O9-C10 8°; C8-O9-C10-S11 75°; O9-C10-S11-H16 78°,1.33
4,H12-O1-N2-C3 179°; N2-C3-N4-N5 -180°; N7-C8-O9-C10 1°; C8-O9-C10-S11 -177°; O9-C10-S11-H16 -76°,2.51